Calculated conformers (isolated molecules, atoms numbered as in the SMILES, hydrogens last, ±0.4 kJ/mol):

**C=C[C@H](OC(=O)CCOC)c1ccc(Cl)cc1**

conformer: shape, relative energy (kJ/mol)
1: C1-C2-C3-O4 1°; C2-C3-O4-C5 163°; C3-O4-C5-O6 -9°; O4-C5-C7-C8 -113°; C5-C7-C8-O9 59°, 0.00
2: C1-C2-C3-O4 128°; C2-C3-O4-C5 160°; C3-O4-C5-O6 -3°; O4-C5-C7-C8 -55°; C5-C7-C8-O9 -49°, 3.88
3: C1-C2-C3-O4 -115°; C2-C3-O4-C5 87°; C3-O4-C5-O6 3°; O4-C5-C7-C8 -179°; C5-C7-C8-O9 -179°, 5.07
4: C1-C2-C3-O4 1°; C2-C3-O4-C5 108°; C3-O4-C5-O6 0°; O4-C5-C7-C8 -142°; C5-C7-C8-O9 67°, 5.48
5: C1-C2-C3-O4 0°; C2-C3-O4-C5 154°; C3-O4-C5-O6 -3°; O4-C5-C7-C8 33°; C5-C7-C8-O9 176°, 5.82

**C=C[C@H](OC(=O)CCc1ccccc1)B(O)O**

1: C1-C2-C3-O4 -120°; C2-C3-O4-C5 161°; C3-O4-C5-O6 4°; O4-C5-C7-C8 -116°; C5-C7-C8-C9 61°; hydrogen bond O16-H···O6 1.89 Å, 0.00
2: C1-C2-C3-O4 -140°; C2-C3-O4-C5 -80°; C3-O4-C5-O6 -2°; O4-C5-C7-C8 -130°; C5-C7-C8-C9 59°, 0.65
3: C1-C2-C3-O4 -112°; C2-C3-O4-C5 -77°; C3-O4-C5-O6 -6°; O4-C5-C7-C8 128°; C5-C7-C8-C9 -65°, 1.55

**C=C[C@H](OC(=O)CCc1ccccc1)C1CC1**

1: C1-C2-C3-O4 1°; C2-C3-O4-C5 97°; C3-O4-C5-O6 -3°; O4-C5-C7-C8 -128°; C5-C7-C8-C9 62°, 0.00
2: C1-C2-C3-O4 9°; C2-C3-O4-C5 159°; C3-O4-C5-O6 -5°; O4-C5-C7-C8 -130°; C5-C7-C8-C9 60°, 1.38
3: C1-C2-C3-O4 -1°; C2-C3-O4-C5 142°; C3-O4-C5-O6 -1°; O4-C5-C7-C8 179°; C5-C7-C8-C9 179°, 3.08
4: C1-C2-C3-O4 -124°; C2-C3-O4-C5 142°; C3-O4-C5-O6 -1°; O4-C5-C7-C8 180°; C5-C7-C8-C9 179°, 3.90
5: C1-C2-C3-O4 -122°; C2-C3-O4-C5 145°; C3-O4-C5-O6 -2°; O4-C5-C7-C8 -68°; C5-C7-C8-C9 -179°, 6.24

**C=C[C@H](OC(=O)CCc1ccccc1)P(C)C**

1: C1-C2-C3-O4 5°; C2-C3-O4-C5 106°; C3-O4-C5-O6 -1°; O4-C5-C7-C8 -135°; C5-C7-C8-C9 63°, 0.00
2: C1-C2-C3-O4 4°; C2-C3-O4-C5 127°; C3-O4-C5-O6 -2°; O4-C5-C7-C8 165°; C5-C7-C8-C9 177°, 7.95
3: C1-C2-C3-O4 -139°; C2-C3-O4-C5 150°; C3-O4-C5-O6 -1°; O4-C5-C7-C8 -116°; C5-C7-C8-C9 65°, 8.91
4: C1-C2-C3-O4 -139°; C2-C3-O4-C5 84°; C3-O4-C5-O6 4°; O4-C5-C7-C8 118°; C5-C7-C8-C9 -61°, 9.49
5: C1-C2-C3-O4 4°; C2-C3-O4-C5 136°; C3-O4-C5-O6 -3°; O4-C5-C7-C8 144°; C5-C7-C8-C9 -68°, 13.72